Geometry and vibrations (computed, gas phase, Å, at the energy minimum)

**FC/N=C\Cc1ccccc1, C9H10FN**

Frequencies (harmonic, cm-1): 6, 28, 87, 91, 170, 284, 334, 350, 410, 411, 507, 583, 629, 709, 714, 765, 772, 852, 860, 925, 985, 988, 995, 1006, 1013, 1020, 1051, 1068, 1101, 1108, 1172, 1199, 1202, 1237, 1302, 1320, 1332, 1363, 1417, 1434, 1462, 1489, 1501, 1535, 1634, 1655, 1738, 3067, 3070, 3097, 3115, 3121, 3170, 3171, 3186, 3196, 3208
Zero-point energy: 449.9 kJ/mol
Entropy at 298.15 K (vibrations below 60 cm^-1 counted as 60): 419.1 J/(mol K)
Rotational constants (GHz): 3.280, 0.476, 0.464

21
C9H10FN
H 0.397 3.453 -1.805
H -2.037 3.309 -2.234
H 1.602 -0.824 -0.208
H -3.270 1.252 -1.622
N 0.851 -1.507 2.479
H 2.552 -2.597 2.753
H -2.078 -0.645 -0.592
C 0.520 1.488 -0.955
H -0.126 0.142 1.934
C -0.149 2.560 -1.537
C 1.587 -2.694 2.259
H 0.139 -1.771 -0.276
F 1.847 -3.028 0.928
C -0.164 0.324 -0.609
H 1.585 1.553 -0.772
C -2.208 1.324 -1.435
C 0.547 -0.819 0.062
C -1.516 2.480 -1.778
H 1.033 -3.527 2.689
C -1.535 0.255 -0.854
C 0.420 -0.729 1.574

**NC(=O)CCCc1ccc([N+](=O)[O-])cc1, C10H12N2O3**

Frequencies (harmonic, cm-1): 19, 32, 35, 60, 65, 125, 153, 233, 240, 263, 305, 344, 372, 404, 419, 464, 508, 528, 534, 604, 636, 641, 652, 707, 754, 769, 804, 853, 858, 866, 877, 913, 986, 998, 1009, 1027, 1036, 1085, 1106, 1125, 1134, 1182, 1198, 1202, 1236, 1293, 1310, 1333, 1346, 1369, 1386, 1391, 1431, 1448, 1470, 1482, 1506, 1535, 1583, 1630, 1649, 1654, 1766, 3040, 3049, 3054, 3084, 3106, 3114, 3181, 3184, 3233, 3233, 3604, 3744
Zero-point energy: 565.6 kJ/mol
Entropy at 298.15 K (vibrations below 60 cm^-1 counted as 60): 502.1 J/(mol K)
Rotational constants (GHz): 1.277, 0.293, 0.259

27
C10H12N2O3
O 2.488 0.665 -4.293
H -1.751 0.456 -0.573
H -1.093 0.108 -2.951
C -0.146 -1.298 1.901
H -0.003 0.231 3.393
N 1.322 0.458 -3.988
C -0.377 0.436 -2.214
H 0.207 -1.509 0.890
O -2.349 -0.773 2.707
C -0.731 0.635 -0.885
H 1.427 0.066 2.379
H -3.162 -2.555 1.174
C 0.335 0.067 2.371
C 1.521 1.293 -0.365
C -0.169 1.225 1.501
H -1.599 -2.938 0.544
H 2.258 1.632 0.351
H -1.252 1.291 1.595
O 0.456 0.084 -4.766
H 0.264 -2.076 2.549
H 0.248 2.157 1.883
H 2.905 1.277 -2.024
C -1.655 -1.429 1.953
C 1.897 1.100 -1.686
C 0.936 0.670 -2.589
C 0.208 1.063 0.055
N -2.186 -2.336 1.088

**N[C@H](CCO)Cc1ccc(Cl)cc1, C10H14ClNO**

Frequencies (harmonic, cm-1): 38, 45, 75, 85, 148, 187, 225, 272, 290, 312, 335, 383, 386, 415, 421, 481, 507, 606, 644, 670, 692, 748, 787, 833, 844, 861, 889, 901, 919, 964, 983, 993, 1034, 1036, 1056, 1097, 1117, 1122, 1131, 1187, 1198, 1209, 1235, 1255, 1289, 1312, 1324, 1341, 1362, 1395, 1400, 1428, 1440, 1473, 1488, 1489, 1523, 1532, 1619, 1646, 1655, 2976, 3023, 3028, 3038, 3077, 3082, 3085, 3176, 3181, 3211, 3213, 3478, 3568, 3670
Zero-point energy: 598.9 kJ/mol
Entropy at 298.15 K (vibrations below 60 cm^-1 counted as 60): 471.1 J/(mol K)
Rotational constants (GHz): 1.418, 0.298, 0.286

27
C10H14ClNO
H -1.028 0.143 -3.761
H -0.806 -1.429 -1.831
C -0.065 -1.481 1.359
H 1.352 2.076 -1.206
H -1.186 2.034 -2.288
C 0.526 0.219 -1.510
C -0.568 -1.431 2.653
H 2.396 -0.184 -0.532
H -1.285 -2.160 2.999
H -2.565 -0.281 -3.010
H 1.435 -1.619 -0.853
N 0.433 1.650 -1.196
H -0.400 -2.267 0.694
C 1.290 0.443 1.792
C -1.632 0.259 -2.852
H -1.457 -0.189 -0.761
H 0.065 1.770 -0.259
C -0.880 -0.349 -1.676
O -1.978 1.613 -2.651
C 1.380 -0.584 -0.508
C -0.132 -0.429 3.509
H 1.134 1.278 3.774
C 0.797 0.512 3.091
H 1.027 0.148 -2.479
H 2.031 1.164 1.472
Cl -0.749 -0.360 5.125
C 0.867 -0.546 0.904

**O=C1OC[C@H](C2CC2)[C@H]1[N+](=O)[O-], C7H9NO4**

Frequencies (harmonic, cm-1): 42, 62, 66, 127, 161, 179, 216, 293, 348, 381, 464, 528, 538, 634, 698, 706, 789, 797, 838, 878, 910, 939, 955, 988, 1009, 1059, 1064, 1087, 1106, 1136, 1147, 1181, 1187, 1205, 1226, 1231, 1273, 1301, 1324, 1357, 1394, 1404, 1460, 1477, 1521, 1531, 1625, 1870, 3058, 3069, 3112, 3148, 3149, 3151, 3154, 3237, 3249
Zero-point energy: 430.9 kJ/mol
Entropy at 298.15 K (vibrations below 60 cm^-1 counted as 60): 433.4 J/(mol K)
Rotational constants (GHz): 1.323, 0.850, 0.581

21
C7H9NO4
H 0.647 -1.838 -0.435
C -1.736 -0.662 0.478
N 1.899 -0.894 0.923
C -0.214 0.650 -1.094
H -1.043 2.417 -2.157
C 0.856 1.693 -1.254
H 1.380 1.737 -2.196
C 0.524 -1.227 0.457
O 2.823 -1.477 0.384
H -0.165 0.686 1.040
H 1.455 1.924 -0.386
H -2.120 -1.144 -0.421
H -0.953 2.603 -0.348
O -1.521 -1.669 1.484
C -0.590 2.099 -1.231
C -0.369 -0.023 0.234
H -0.404 0.017 -1.953
O 0.229 -2.836 2.275
C -0.220 -2.026 1.527
O 1.997 -0.064 1.812
H -2.475 0.034 0.861

**NS(=O)(=O)c1nsnc1[C@H](/N=C\c1ccccc1)c1cnncn1, C13H11N7O2S2**

Frequencies (harmonic, cm-1): 15, 25, 28, 50, 58, 78, 100, 116, 128, 130, 146, 206, 208, 232, 244, 270, 324, 347, 362, 372, 408, 416, 417, 455, 481, 486, 509, 517, 560, 575, 605, 624, 649, 661, 703, 712, 713, 718, 753, 766, 803, 830, 846, 855, 860, 878, 890, 907, 938, 946, 980, 987, 994, 1001, 1013, 1017, 1035, 1052, 1069, 1105, 1115, 1128, 1152, 1177, 1208, 1215, 1217, 1223, 1277, 1314, 1321, 1329, 1339, 1348, 1365, 1399, 1426, 1442, 1469, 1485, 1502, 1533, 1579, 1592, 1600, 1628, 1650, 1678, 3058, 3092, 3179, 3189, 3201, 3206, 3208, 3211, 3224, 3458, 3610
Zero-point energy: 649.1 kJ/mol
Entropy at 298.15 K (vibrations below 60 cm^-1 counted as 60): 618.5 J/(mol K)
Rotational constants (GHz): 0.238, 0.210, 0.127

35
C13H11N7O2S2
C 0.370 2.195 -0.725
O -1.757 0.310 -1.966
C 3.823 0.534 1.478
N 1.319 3.112 -0.653
N -0.718 0.670 0.813
H 0.694 0.097 -0.686
H -2.260 -4.599 -0.848
C 0.578 -2.208 0.241
C -1.771 -2.692 -0.006
O -2.849 2.287 -3.018
C -1.198 -0.512 0.916
C 0.502 0.894 0.037
N 2.808 0.384 0.614
C -0.136 -4.320 -0.680
C 1.625 1.697 2.173
H 0.716 2.188 2.491
N 3.808 1.200 2.623
N -3.106 1.867 -0.613
H -2.141 -0.569 1.460
H 0.106 -5.290 -1.089
S 0.877 4.362 -1.591
H 4.760 0.059 1.224
C -1.466 -3.933 -0.543
S -2.176 1.670 -1.934
C 1.689 0.988 0.967
C -0.702 2.600 -1.584
H -3.536 2.782 -0.589
H 1.386 -1.567 0.560
C 0.880 -3.460 -0.279
H 1.913 -3.764 -0.368
C -0.755 -1.808 0.372
H -2.804 -2.389 0.106
N 2.666 1.796 2.983
N -0.546 3.792 -2.122
H -2.602 1.627 0.236